## Electron affinities of radicals (calculated, isolated molecules, 298.15 K, ±3 kJ/mol)

radical	anion	electron affinity (kJ/mol)
[CH2]C(=O)Nc1ccc2cccc(C=O)c2c1	[CH2-]C(=O)Nc1ccc2cccc(C=O)c2c1	213
CC(=O)[N]c1ccc2cccc(C=O)c2c1	CC(=O)[N-]c1ccc2cccc(C=O)c2c1	290
[CH2]C(=O)Nc1ccc2cccc(CN)c2c1	[CH2-]C(=O)Nc1ccc2cccc(CN)c2c1	205
CC(=O)[N]c1ccc2cccc(CN)c2c1	CC(=O)[N-]c1ccc2cccc(CN)c2c1	275
CC(=O)Nc1ccc2cccc(C[NH])c2c1	CC(=O)Nc1ccc2cccc(C[NH-])c2c1	120
[CH2]C(=O)Nc1ccc2cccc(Cl)c2c1	[CH2-]C(=O)Nc1ccc2cccc(Cl)c2c1	211
CC(=O)[N]c1ccc2cccc(Cl)c2c1	CC(=O)[N-]c1ccc2cccc(Cl)c2c1	276
[CH2]C(=O)Nc1ccc2cccc(NC(C)=O)c2c1	[CH2-]C(=O)Nc1ccc2cccc(NC(C)=O)c2c1	209
CC(=O)[N]c1ccc2cccc(NC(C)=O)c2c1	CC(=O)[N-]c1ccc2cccc(NC(C)=O)c2c1	291
CC(=O)[N]c1cccc2ccc(NC(C)=O)cc12	CC(=O)[N-]c1cccc2ccc(NC(C)=O)cc12	269
[CH2]C(=O)Nc1cccc2ccc(NC(C)=O)cc12	[CH2-]C(=O)Nc1cccc2ccc(NC(C)=O)cc12	204
[CH2]C(=O)Nc1ccc2cccc(O)c2c1	[CH2-]C(=O)Nc1ccc2cccc(O)c2c1	210
CC(=O)[N]c1ccc2cccc(O)c2c1	CC(=O)[N-]c1ccc2cccc(O)c2c1	280
CC(=O)Nc1ccc2cccc([O])c2c1	CC(=O)Nc1ccc2cccc([O-])c2c1	228
[CH2]C(=O)Nc1ccc2cccc(S(C)(=O)=O)c2c1	[CH2-]C(=O)Nc1ccc2cccc(S(C)(=O)=O)c2c1	227
CC(=O)[N]c1ccc2cccc(S(C)(=O)=O)c2c1	CC(=O)[N-]c1ccc2cccc(S(C)(=O)=O)c2c1	301
[CH2]S(=O)(=O)c1cccc2ccc(NC(C)=O)cc12	[CH2-]S(=O)(=O)c1cccc2ccc(NC(C)=O)cc12	248
[CH2]C(=O)Nc1cccc2ccc(Br)cc12	[CH2-]C(=O)Nc1cccc2ccc(Br)cc12	207
CC(=O)[N]c1cccc2ccc(Br)cc12	CC(=O)[N-]c1cccc2ccc(Br)cc12	276
[CH2]C(=O)Nc1cccc2ccc(C#N)cc12	[CH2-]C(=O)Nc1cccc2ccc(C#N)cc12	225
CC(=O)[N]c1cccc2ccc(C#N)cc12	CC(=O)[N-]c1cccc2ccc(C#N)cc12	298
[CH2]C(=O)Nc1cccc2ccc(C(C)=O)cc12	[CH2-]C(=O)Nc1cccc2ccc(C(C)=O)cc12	215
CC(=O)[N]c1cccc2ccc(C(C)=O)cc12	CC(=O)[N-]c1cccc2ccc(C(C)=O)cc12	286
[CH2]C(=O)c1ccc2cccc(NC(C)=O)c2c1	[CH2-]C(=O)c1ccc2cccc(NC(C)=O)c2c1	236
[CH2]C(=O)Nc1cccc2ccc(C(C)C)cc12	[CH2-]C(=O)Nc1cccc2ccc(C(C)C)cc12	192
CC(=O)[N]c1cccc2ccc(C(C)C)cc12	CC(=O)[N-]c1cccc2ccc(C(C)C)cc12	255
[CH2]C(=O)Nc1cccc2ccc(C(F)(F)F)cc12	[CH2-]C(=O)Nc1cccc2ccc(C(F)(F)F)cc12	215
CC(=O)[N]c1cccc2ccc(C(F)(F)F)cc12	CC(=O)[N-]c1cccc2ccc(C(F)(F)F)cc12	287
[CH2]C(=O)Nc1cccc2ccc(C(N)=O)cc12	[CH2-]C(=O)Nc1cccc2ccc(C(N)=O)cc12	227
CC(=O)[N]c1cccc2ccc(C(N)=O)cc12	CC(=O)[N-]c1cccc2ccc(C(N)=O)cc12	285
CC(=O)Nc1cccc2ccc(C([NH])=O)cc12	CC(=O)Nc1cccc2ccc(C([NH-])=O)cc12	326